Calculated electron affinities of radicals (isolated molecules, 298.15 K, ±3 kJ/mol)

radical,anion,electron affinity (kJ/mol)
[CH2]C(=O)NCCC(C=O)Cc1ccccc1,[CH2-]C(=O)NCCC(C=O)Cc1ccccc1,175.2
CC(=O)NCC[C](C=O)Cc1ccccc1,CC(=O)NCC[C-](C=O)Cc1ccccc1,225.0
[CH2]C(=O)CN=CC=CC=O,[CH2-]C(=O)CN=CC=CC=O,237.0
CC(=O)[CH]N=CC=CC=O,CC(=O)[CH-]N=CC=CC=O,262.1
CC(=O)[N]CCC(C=O)Cc1ccccc1,CC(=O)[N-]CCC(C=O)Cc1ccccc1,290.9